Conformers (computed, gas phase, atoms numbered as in the SMILES, hydrogens last, from a machine-learned potential, ±0.1 kcal/mol):

**CSc1cccc2cc(C3CC3)[nH]c12**

conformer	shape	ΔE (kcal/mol)
1	C1-S2-C3-C4 -100°; C8-C9-C10-C11 -95°	0.00
2	C1-S2-C3-C4 96°; C8-C9-C10-C11 -22°	0.06

**COc1cc(-c2ccccc2)c(SC)o1**

conformer	shape	ΔE (kcal/mol)
1	C1-O2-C3-C4 0°; C4-C5-C6-C7 145°; C5-C12-S13-C14 -104°	0.00
2	C1-O2-C3-C4 177°; C4-C5-C6-C7 -143°; C5-C12-S13-C14 94°	1.05

**C[Si](C)(C)[C@H]1C=CCC[C@H]1[N+](=O)[O-]**

conformer	shape	ΔE (kcal/mol)
1	C1-Si2-C5-C6 48°; C9-C10-N11-O12 -158°	0.00
2	C1-Si2-C5-C6 -60°; C9-C10-N11-O12 -119°	2.13

**CC(=O)c1nc(Cc2ccccc2)cs1**

conformer	shape	ΔE (kcal/mol)
1	C1-C2-C4-N5 -2°; N5-C6-C7-C8 -178°; C6-C7-C8-C9 -90°	0.00
2	C1-C2-C4-N5 0°; N5-C6-C7-C8 73°; C6-C7-C8-C9 107°	0.76
3	C1-C2-C4-N5 0°; N5-C6-C7-C8 -70°; C6-C7-C8-C9 -94°	0.76
4	C1-C2-C4-N5 0°; N5-C6-C7-C8 -79°; C6-C7-C8-C9 -114°	0.81

**COC[C@H](CNO)c1nncs1**

conformer	shape	ΔE (kcal/mol)
1	C1-O2-C3-C4 -177°; O2-C3-C4-C5 -58°; C3-C4-C5-N6 -166°; C4-C5-N6-O7 -65°; C5-N6-O7-H22 104°	0.00
2	C1-O2-C3-C4 -174°; O2-C3-C4-C5 -174°; C3-C4-C5-N6 177°; C4-C5-N6-O7 -76°; C5-N6-O7-H22 130°	0.43
3	C1-O2-C3-C4 176°; O2-C3-C4-C5 59°; C3-C4-C5-N6 180°; C4-C5-N6-O7 -170°; C5-N6-O7-H22 -125°	0.94
4	C1-O2-C3-C4 178°; O2-C3-C4-C5 -63°; C3-C4-C5-N6 178°; C4-C5-N6-O7 179°; C5-N6-O7-H22 123°	1.44
5	C1-O2-C3-C4 -176°; O2-C3-C4-C5 -77°; C3-C4-C5-N6 67°; C4-C5-N6-O7 -85°; C5-N6-O7-H22 93°; hydrogen bond O7-H···O2 1.91 Å	1.45

**CNc1cc([C@H](N)/C=N\O)c([P@](C)CSC)nn1**

conformer	shape	ΔE (kcal/mol)
1	C1-N2-C3-C4 171°; C4-C5-C6-N7 19°; C5-C6-N7-H25 67°; C5-C6-C8-N9 -163°; C8-N9-O10-H28 178°	0.00
2	C1-N2-C3-C4 169°; C4-C5-C6-N7 102°; C5-C6-N7-H25 71°; C5-C6-C8-N9 -69°; C8-N9-O10-H28 -177°	1.08
3	C1-N2-C3-C4 -169°; C4-C5-C6-N7 6°; C5-C6-N7-H25 162°; C5-C6-C8-N9 67°; C8-N9-O10-H28 -178°; hydrogen bond N7-H···O10 2.22 Å	1.09
4	C1-N2-C3-C4 -170°; C4-C5-C6-N7 -111°; C5-C6-N7-H25 -63°; C5-C6-C8-N9 -65°; C8-N9-O10-H28 -179°	1.44
5	C1-N2-C3-C4 -170°; C4-C5-C6-N7 19°; C5-C6-N7-H25 -177°; C5-C6-C8-N9 -163°; C8-N9-O10-H28 178°	2.23